Vibrations (calculated, gas phase, harmonic)

CC(=O)[C@H]1CC[C@@H](C#N)C1=O, C8H9NO2

Harmonic vibrations (cm^-1): 41, 66, 128, 144, 150, 180, 230, 297, 360, 404, 455, 490, 506, 551, 613, 630, 676, 758, 838, 889, 937, 952, 975, 1019, 1040, 1084, 1099, 1137, 1162, 1197, 1199, 1247, 1284, 1306, 1333, 1353, 1365, 1401, 1476, 1484, 1487, 1511, 1774, 1809, 2300, 3036, 3045, 3060, 3082, 3085, 3118, 3137, 3144, 3170
Zero-point energy: 99.0 kcal/mol
Entropy at 298.15 K (vibrations below 60 cm^-1 counted as 60): 423.8 J/(mol K)
Rotational constants (GHz): 1.754, 0.853, 0.739

Cc1ccc(NO)nc1Cl, C6H7ClN2O

Harmonic vibrations (cm^-1): 89, 121, 148, 186, 222, 250, 306, 351, 373, 440, 452, 480, 568, 644, 705, 734, 757, 832, 850, 939, 975, 1015, 1068, 1070, 1102, 1156, 1265, 1284, 1331, 1390, 1404, 1424, 1451, 1489, 1505, 1514, 1626, 1649, 3045, 3113, 3133, 3185, 3240, 3536, 3825
Zero-point energy: 80.4 kcal/mol
Entropy at 298.15 K (vibrations below 60 cm^-1 counted as 60): 399.6 J/(mol K)
Rotational constants (GHz): 2.233, 0.736, 0.559

COCc1ccc(CCl)o1, C7H9ClO2

Harmonic vibrations (cm^-1): 30, 53, 98, 102, 131, 216, 261, 312, 361, 397, 469, 613, 651, 708, 745, 778, 812, 862, 900, 943, 973, 998, 1020, 1042, 1144, 1169, 1186, 1215, 1239, 1264, 1277, 1308, 1321, 1396, 1423, 1476, 1478, 1487, 1499, 1518, 1601, 1652, 2997, 3013, 3061, 3106, 3114, 3146, 3173, 3255, 3268
Zero-point energy: 94.7 kcal/mol
Entropy at 298.15 K (vibrations below 60 cm^-1 counted as 60): 423.7 J/(mol K)
Rotational constants (GHz): 2.622, 0.535, 0.495